# Molecules in contact, computed (gas phase, best geometry found, against the relaxed molecules far apart, ±0.4 kJ/mol)

pair: binding energy (kJ/mol) | closest contact
NCCBr with c1ccccc1: 17 | H···C 2.75 Å
[NH4+] with CC: 28 | H···H 2.02 Å
C1=CCCCC1 with CCO: 20 | C···H 2.37 Å
BrC1CC1 with O=c1cccc[nH]1: 30 | H···O 2.19 Å
Br with OO: 18 | H···O 2.02 Å
C[NH3+] with C1CCOC1: 104 | H···O 1.57 Å
Oc1ccccc1 with OCCO: 40 | H···O 1.85 Å
O=NCCCF with c1ccoc1: 16 | H···C 2.66 Å

22
NCCBr and c1ccccc1, binding energy 17 kJ/mol
N 1.3527 0.0496 3.2808
C 0.6243 -0.1270 2.0314
C 1.5150 0.1664 0.8516
Br 1.9760 2.0643 0.7861
H 1.6411 1.0165 3.3692
H 0.7519 -0.1495 4.0687
H 0.3267 -1.1755 1.9513
H -0.2842 0.4787 1.9479
H 1.0254 -0.0420 -0.0934
H 2.4609 -0.3595 0.9292
C -0.5661 1.1066 -2.0241
C -0.0295 -0.0257 -2.6286
C -0.4124 -1.2928 -2.1984
C -1.3342 -1.4273 -1.1646
C -1.8728 -0.2943 -0.5623
C -1.4879 0.9720 -0.9908
H -0.2598 2.0905 -2.3492
H 0.6881 0.0788 -3.4301
H 0.0060 -2.1723 -2.6673
H -1.6330 -2.4111 -0.8311
H -2.5894 -0.3986 0.2406
H -1.8985 1.8523 -0.5168

13
[NH4+] and CC, binding energy 28 kJ/mol
N 2.3859 -0.3497 -0.0531
H 2.5969 -1.3200 0.1762
H 1.3671 -0.2050 -0.0368
H 2.7463 -0.1361 -0.9822
H 2.8285 0.2632 0.6302
C -2.2407 0.3268 0.0478
C -0.7316 0.1092 0.0186
H -2.7447 -0.5385 0.4700
H -2.4917 1.1951 0.6512
H -2.6244 0.4878 -0.9561
H -0.2367 0.9883 -0.4055
H -0.4953 -0.7658 -0.5950
H -0.3595 -0.0552 1.0345

25
C1=CCCCC1 and CCO, binding energy 20 kJ/mol
C -0.9571 1.5506 -0.4429
C 0.0061 1.4840 0.4828
C -0.0394 0.5487 1.6578
C -1.1175 -0.5185 1.4921
C -2.4138 0.1081 0.9923
C -2.2087 0.7205 -0.3895
H -0.8447 2.2381 -1.2732
H 0.8668 2.1379 0.3955
H 0.9392 0.0813 1.7880
H -0.2201 1.1297 2.5677
H -0.7778 -1.2622 0.7671
H -1.2775 -1.0367 2.4379
H -2.7262 0.8905 1.6894
H -3.2131 -0.6323 0.9595
H -3.0638 1.3408 -0.6640
H -2.1512 -0.0705 -1.1441
C 2.8209 -0.9630 -0.6506
C 1.9624 -1.1396 -1.8872
O 0.5762 -1.1177 -1.5875
H 3.8794 -1.0303 -0.9024
H 2.5868 -1.7313 0.0847
H 2.6435 0.0129 -0.1970
H 2.1510 -2.1090 -2.3448
H 2.2063 -0.3734 -2.6292
H 0.3722 -0.2585 -1.2024